# Proton affinities of O=C(CCl)Nc1cccc(C(=O)O)c1 (computed, isolated molecules, 298.15 K, from a machine-learned potential, ±0.6 kcal/mol)

ion formed: atom, proton affinity (kcal/mol)
O=C(O)c1cccc(NC(=[OH+])CCl)c1: O, 203.2
O=C(CCl)Nc1cccc(C(O)=[OH+])c1: O, 200.5